Bonds broken and formed, computed (isolated molecules, 298.15 K, bond dissociation enthalpies in kJ/mol, from a machine-learned potential, ±2 kJ/mol)

CCOc1cncnn1 + hydrogen chloride (Cl) → ClCOc1cncnn1 + methane (C)
Broken: C-C in CCOc1cncnn1 379.1, Cl-H in hydrogen chloride (Cl) 431.1
Formed: C-Cl in ClCOc1cncnn1 343.7, C-H in methane (C) 438.0
ΔH = 810.2 - 781.7 = 28.5 kJ/mol